# Tautomers, calculated (gas phase, 298.15 K, ±0.5 kcal/mol)

{"tautomer_a": "N#CC1CC(C=O)OC1=O", "tautomer_b": "N#CC1=C(O)OC(C=O)C1", "delta_h_a_to_b_kcal_per_mol": 13.9, "delta_g_a_to_b_kcal_per_mol": 13.7}
{"tautomer_a": "N#CC1CC(C=O)OC1=O", "tautomer_b": "N#CC1CC(=CO)OC1=O", "delta_h_a_to_b_kcal_per_mol": 5.0, "delta_g_a_to_b_kcal_per_mol": 5.3}
{"tautomer_a": "N#CC1CC(C=O)OC1=O", "tautomer_b": "N#CC1=C(O)OC(=CO)C1", "delta_h_a_to_b_kcal_per_mol": 21.4, "delta_g_a_to_b_kcal_per_mol": 20.8}
{"tautomer_a": "C#CC1CCC(=O)C(OC)C1", "tautomer_b": "C#CC1CCC(O)=C(OC)C1", "delta_h_a_to_b_kcal_per_mol": 6.6, "delta_g_a_to_b_kcal_per_mol": 6.6}
{"tautomer_a": "C#CC1CCC(=O)C(OC)C1", "tautomer_b": "C#CC1CC=C(O)C(OC)C1", "delta_h_a_to_b_kcal_per_mol": 8.5, "delta_g_a_to_b_kcal_per_mol": 8.6}
{"tautomer_a": "C#CC(O)C(=O)OCC(F)(F)F", "tautomer_b": "C#CC(O)=C(O)OCC(F)(F)F", "delta_h_a_to_b_kcal_per_mol": 19.3, "delta_g_a_to_b_kcal_per_mol": 19.6}
{"tautomer_a": "C#CC(O)C(=O)OCC(F)(F)F", "tautomer_b": "C#CC(=O)C(O)OCC(F)(F)F", "delta_h_a_to_b_kcal_per_mol": 12.1, "delta_g_a_to_b_kcal_per_mol": 12.4}